**Bond dissociation enthalpies (computed, gas phase, 298.15 K, some bonds left out, ±2 kJ/mol)**

CC#CC(F)CC(F)F

bond	radicals formed	bond dissociation enthalpy (kJ/mol)
C-C	methyl radical, [CH3] + [C]#CC(F)CC(F)F	532.5
C-C	[C]#CC + F[CH]CC(F)F	514.7
C-F	CC#C[CH]CC(F)F + fluorine atom, [F]	418.9
C-C	CC#C[CH]F + [CH2]C(F)F	345.8
C-C	[CH2]C(F)C#CC + F[CH]F	406.6
C-F	CC#CC(F)C[CH]F + fluorine atom, [F]	506.6
C-H	[CH2]C#CC(F)CC(F)F + hydrogen atom, [H]	384.2
C-H	CC#C[C](F)CC(F)F + hydrogen atom, [H]	371.9
C-H	CC#CC(F)[CH]C(F)F + hydrogen atom, [H]	436.1
C-H	CC#CC(F)C[C](F)F + hydrogen atom, [H]	428.6

CSN1CCOC(F)C1

bond	radicals formed	bond dissociation enthalpy (kJ/mol)
C-S	methyl radical, [CH3] + FC1CN([S])CCO1	242.6
N-S	C[S] + FC1C[N]CCO1	255.1
C-F	CSN1C[CH]OCC1 + fluorine atom, [F]	489.1
C-H	[CH2]SN1CCOC(F)C1 + hydrogen atom, [H]	394.3
C-H	CSN1[CH]COC(F)C1 + hydrogen atom, [H]	393.1
C-H	CSN1C[CH]OC(F)C1 + hydrogen atom, [H]	412.3
C-H	CSN1CCO[C](F)C1 + hydrogen atom, [H]	412.1

SC1CCN(S)CC1

bond	radicals formed	bond dissociation enthalpy (kJ/mol)
C-S	sulfanyl radical, [SH] + SN1CC[CH]CC1	313.6
N-S	SC1CC[N]CC1 + sulfanyl radical, [SH]	265.0
S-H	[S]C1CCN(S)CC1 + hydrogen atom, [H]	367.4
C-H	S[C]1CCN(S)CC1 + hydrogen atom, [H]	391.3
C-H	SC1[CH]CN(S)CC1 + hydrogen atom, [H]	422.1
C-H	SC1C[CH]N(S)CC1 + hydrogen atom, [H]	392.0
S-H	[S]N1CCC(S)CC1 + hydrogen atom, [H]	295.8

COC(=O)C(C)CC=O

bond	radicals formed	bond dissociation enthalpy (kJ/mol)
C-O	methyl radical, [CH3] + CC(CC=O)C([O])=O	369.7
C-O	methoxy radical, C[O] + CC([C]=O)CC=O	423.3
C-C	CO[C]=O + C[CH]CC=O	388.8
C-C	COC(=O)[CH]CC=O + methyl radical, [CH3]	353.3
C-C	C[CH]C(=O)OC + [CH2]C=O	319.4
C-C	[CH2]C(C)C(=O)OC + formyl radical, [CH]=O	356.2
C-H	[CH2]OC(=O)C(C)CC=O + hydrogen atom, [H]	416.9
C-H	COC(=O)[C](C)CC=O + hydrogen atom, [H]	384.2
C-H	[CH2]C(CC=O)C(=O)OC + hydrogen atom, [H]	427.4
C-H	COC(=O)C(C)[CH]C=O + hydrogen atom, [H]	386.2
C-H	COC(=O)C(C)C[C]=O + hydrogen atom, [H]	376.6